Geometry and vibrations, computed (gas phase, Å, at the energy minimum)

C#CC[C@H](C=C)S/C=C/P(C)C, C10H15PS:

Harmonic vibrations (cm^-1): 20, 32, 52, 63, 78, 84, 136, 166, 189, 198, 202, 226, 268, 285, 297, 304, 328, 336, 376, 431, 523, 646, 646, 659, 687, 722, 772, 791, 818, 827, 832, 855, 889, 931, 941, 954, 968, 979, 986, 1012, 1079, 1145, 1194, 1208, 1258, 1298, 1314, 1314, 1329, 1332, 1356, 1461, 1466, 1467, 1476, 1482, 1484, 1603, 1687, 2179, 3024, 3026, 3043, 3074, 3092, 3105, 3112, 3112, 3130, 3130, 3144, 3151, 3156, 3241, 3464
Zero-point energy: 136.7 kcal/mol
Entropy at 298.15 K (vibrations below 60 cm^-1 counted as 60): 538.2 J/(mol K)
Rotational constants (GHz): 1.737, 0.248, 0.239

27
C#CC[C@H](C=C)S/C=C/P(C)C
C -3.4359 -0.7275 0.8115
H 4.2207 3.0718 -0.9565
H 5.2891 0.8918 0.5261
P 3.0360 1.0392 -0.3612
C -1.2486 -2.2590 -1.6219
C -2.0773 -0.6646 0.1013
H 4.1623 1.3937 1.8014
H 0.5748 -0.4584 -0.5194
C -1.6197 -2.0033 -0.3684
S -0.9129 0.0318 1.3275
C -4.5000 -1.1482 -0.0950
H -1.2772 -1.4888 -2.3816
H 2.4792 3.2621 -1.1700
H -6.1300 -1.7885 -1.5334
H 1.4697 1.6530 1.5303
H 4.2282 -0.3019 1.2784
C 1.5394 1.0077 0.6564
H -1.5845 -2.7824 0.3856
C 4.2954 0.7318 0.9442
H -3.3703 -1.4230 1.6508
C 0.5238 0.1911 0.3483
H -2.1401 0.0298 -0.7367
H -0.9186 -3.2429 -1.9207
C -5.3638 -1.4868 -0.8637
H 3.1861 3.3581 0.4560
C 3.2481 2.8596 -0.5128
H -3.6740 0.2540 1.2237

C#CC[C@H](C=C)S/C=C\P(C)C, C10H15PS:

Harmonic vibrations (cm^-1): 20, 37, 62, 70, 102, 103, 141, 155, 185, 205, 213, 239, 267, 269, 283, 344, 355, 439, 460, 523, 549, 643, 644, 656, 666, 682, 704, 727, 790, 824, 833, 848, 895, 925, 938, 954, 957, 970, 997, 1021, 1032, 1147, 1169, 1217, 1238, 1314, 1322, 1324, 1336, 1340, 1372, 1455, 1467, 1467, 1478, 1482, 1485, 1585, 1687, 2175, 3027, 3030, 3051, 3061, 3099, 3117, 3117, 3127, 3128, 3131, 3154, 3157, 3167, 3244, 3464
Zero-point energy: 137.0 kcal/mol
Entropy at 298.15 K (vibrations below 60 cm^-1 counted as 60): 527.6 J/(mol K)
Rotational constants (GHz): 1.545, 0.303, 0.292

27
C#CC[C@H](C=C)S/C=C\P(C)C
S 0.0132 1.2813 -0.1950
H 3.4102 0.8707 5.0555
H -0.1235 -0.4907 3.5094
P 0.0673 -0.7037 -2.8625
H 1.2914 -0.6624 1.7211
C -1.0466 0.6085 -3.5165
C 2.9250 0.7181 4.1239
H 2.4324 0.4351 0.9794
H -0.1012 -3.0451 -3.4820
C 1.7019 0.3471 1.7833
C -0.5552 -2.1247 -3.8472
H -1.6409 -2.2167 -3.7982
C 2.3705 0.5374 3.0692
H -0.7684 0.8194 -4.5493
H -1.2820 -2.0334 -1.2102
C -0.7495 -1.0904 -1.2896
H -2.0934 0.3068 -3.4798
H 1.0203 2.3743 1.5896
C -0.5791 1.2973 2.4692
H -1.2941 2.1042 2.3621
C -0.8103 0.3295 3.3554
H -1.6970 0.3528 3.9721
C -0.7118 -0.3101 -0.1993
H -1.1956 -0.6035 0.7257
C 0.5915 1.3714 1.5392
H -0.2580 -1.9954 -4.8870
H -0.9171 1.5223 -2.9386